**Computed bond dissociation enthalpy by substituent (isolated molecules, 298.15 K, from a machine-learned potential, ±0.4 kcal/mol)**

substituent	molecule	product	bond dissociation enthalpy (kcal/mol)
4-nitrophenyl	CC(C)(C)CC(N)c1ccc([N+](=O)[O-])cc1	CC(C)(C)C[C](N)c1ccc([N+](=O)[O-])cc1 + [H]	75.9
methoxymethyl	COCC(N)CC(C)(C)C	COC[C](N)CC(C)(C)C + [H]	89.0
aminomethyl	CC(C)(C)CC(N)CN	CC(C)(C)C[C](N)CN + [H]	90.6
H	CC(C)(C)CCN	CC(C)(C)C[CH]N + [H]	91.0
cyanomethyl	CC(C)(C)CC(N)CC#N	CC(C)(C)C[C](N)CC#N + [H]	91.0
trifluoromethoxy	CC(C)(C)CC(N)OC(F)(F)F	CC(C)(C)C[C](N)OC(F)(F)F + [H]	96.3